Tautomers, computed (gas phase, 298.15 K, ±0.4 kcal/mol):

tautomer A	tautomer B	ΔH (A to B) (kcal/mol)	ΔG (A to B) (kcal/mol)	B at equilibrium (%)
CN(CN)C(=O)CF	CN(CN)C(O)=CF	24.1	24.5	<1